Acidities, calculated (isolated molecules, 298.15 K, ±1.8 kJ/mol)

C1NC1C1CO1

| ion formed | atom | deprotonation enthalpy (kJ/mol) |
| --- | --- | --- |
| C1[N-]C1C1CO1 | N | 1598.9 |

C=C(C)C1CN1

| ion formed | atom | deprotonation enthalpy (kJ/mol) |
| --- | --- | --- |
| C=C(C)C1C[N-]1 | N | 1607.0 |

CC#CC1CN1

| ion formed | atom | deprotonation enthalpy (kJ/mol) |
| --- | --- | --- |
| CC#CC1C[N-]1 | N | 1606.1 |

CC(=O)C1CN1

| ion formed | atom | deprotonation enthalpy (kJ/mol) |
| --- | --- | --- |
| [CH2-]C(=O)C1CN1 | C | 1508.1 |
| CC(=O)C1C[N-]1 | N | 1566.7 |
| CC(=O)[C-]1CN1 | C | 1593.7 |

CC(=O)NC1CN1

| ion formed | atom | deprotonation enthalpy (kJ/mol) |
| --- | --- | --- |
| CC(=O)[N-]C1CN1 | N | 1477.8 |
| [CH2-]C(=O)NC1CN1 | C | 1557.4 |
| CC(=O)NC1C[N-]1 | N | 1559.4 |

CC(=O)OC1CN1

| ion formed | atom | deprotonation enthalpy (kJ/mol) |
| --- | --- | --- |
| [CH2-]C(=O)OC1CN1 | C | 1534.1 |

CC(C)C1CN1

| ion formed | atom | deprotonation enthalpy (kJ/mol) |
| --- | --- | --- |
| CC(C)C1C[N-]1 | N | 1622.3 |

CC1CN1

| ion formed | atom | deprotonation enthalpy (kJ/mol) |
| --- | --- | --- |
| CC1C[N-]1 | N | 1630.6 |